## Calculated enthalpies of isomers (isolated molecules, 298.15 K, from a machine-learned potential, ±0.012 eV)

### C5H13N

isomer,ΔH relative to the lowest isomer listed (eV)
CC(C)(C)CN,0.000
CCCCCN,0.187
CCCNCC,0.378
CNCC(C)C,0.386

### C20H35NO2S

isomer,ΔH relative to the lowest isomer listed (eV)
C=C[C@@H]1CC[C@@H](O[C@H]2CCCCS2)CC[C@@H]2CC[C@H](CO)N[C@]21C,0.000
C=C[C@@H]1CC[C@@H](O[C@@H]2CCCCS2)CC[C@@H]2CC[C@@H](CO)N[C@]21C,0.091
C=C[C@@H]1CC[C@H](O[C@@H]2CCCCS2)CC[C@@H]2CC[C@@H](CO)N[C@@]21C,0.325
C=C[C@@H]1CC[C@@H](O[C@H]2CCCCS2)CC[C@@H]2CC[C@@H](CO)N[C@@]21C,0.337

### C10H13N9O3S

isomer,ΔH relative to the lowest isomer listed (eV)
CCOc1nnc(NC)c(/C(N)=C/[C@@H](c2nnsn2)[N+](=O)[O-])n1,0.000
CCOc1nnc(NC)c(/C(N)=C\[C@@H](c2nnsn2)[N+](=O)[O-])n1,0.202

### C12H17ClN2O

isomer,ΔH relative to the lowest isomer listed (eV)
OCCc1c[nH]cc1/C=N/C1(Cl)CCCC1,0.000
OCCc1c[nH]cc1/C=N\C1(Cl)CCCC1,0.496

### C13H27N

isomer,ΔH relative to the lowest isomer listed (eV)
CN[C@H]1CCC[C@@H](C(C)(C)C)CCC1,0.000
CN[C@H]1CCC[C@H](C(C)(C)C)CCC1,0.043

### C10H14O

isomer,ΔH relative to the lowest isomer listed (eV)
C=CC[C@@H]1C[C@@H]1/C=C/[C@H]1CO1,0.000
C=CC[C@@H]1C[C@@H]1/C=C/[C@@H]1CO1,0.009
C=CC[C@@H]1C[C@H]1/C=C/[C@@H]1CO1,0.034
C=CC[C@@H]1C[C@@H]1/C=C\[C@H]1CO1,0.069